Enthalpies of isomers (computed, isolated molecules, 298.15 K):

C7H10O4 (±0.9 kJ/mol)

isomer,enthalpy above the lowest of these (kJ/mol)
O=CC[C@@H](C[C@@H]1CO1)C(=O)O,0.0
O=CC[C@@H](C[C@H]1CO1)C(=O)O,0.1

C14H24O2S (±1.1 kJ/mol)

isomer,enthalpy above the lowest of these (kJ/mol)
CO[C@@H]1C[C@@]2(SC)[C@@H]3CCCCC[C@@]32CCO1,0.0
CO[C@@H]1C[C@@]2(SC)[C@H]3CCCCC[C@@]32CCO1,34.0
CO[C@@H]1C[C@@]2(SC)[C@H]3CCCCC[C@]32CCO1,55.4
CO[C@@H]1C[C@@]2(SC)[C@@H]3CCCCC[C@]32CCO1,103.1

C13H13N (±3 kJ/mol)

isomer,enthalpy above the lowest of these (kJ/mol)
C=C(C)/C=C/Cc1ccc(C#N)cc1,0.0
C#C/C=C\N[C@@H](C=C)c1ccccc1,177.0
C#C[C@@H](C=C)N/C=C/c1ccccc1,197.3

C8H13N5O2 (±3 kJ/mol)

isomer,enthalpy above the lowest of these (kJ/mol)
CC(=O)N(c1nc[nH]n1)[C@@H](C)CC(N)=O,0.0
O=C(O)[C@@H]1CNCC[C@H]1Cc1nnn[nH]1,122.9
O=C(Nc1conn1)N[C@@H]1CCCNC1,200.2
NN[C@@H]1CC[C@@H](OC(=O)c2cnn[nH]2)C1,240.5

C7H8F3N (±2 kJ/mol)

isomer,enthalpy above the lowest of these (kJ/mol)
CCc1ccc(C(F)(F)F)[nH]1,0.0
C#C[C@@H]1CCN(C(F)(F)F)C1,170.5

C7H10FNO2 (±0.9 kJ/mol)

isomer,enthalpy above the lowest of these (kJ/mol)
C=C[C@@H](F)N/C=C\CC(=O)O,0.0
C=C[C@@H](F)N/C=C/CC(=O)O,8.3

C9H14N4O4 (±1.1 kJ/mol)

isomer,enthalpy above the lowest of these (kJ/mol)
NC(=O)Oc1nc2c([nH]1)[C@@H](NO)CC[C@@H]2CO,0.0
NC(=O)Oc1nc2c([nH]1)[C@@H](NO)CC[C@H]2CO,2.3

C13H16N2O3 (±1.2 kJ/mol)

isomer,enthalpy above the lowest of these (kJ/mol)
CO/C(Cc1ccc([N+](=O)[O-])cc1)=N/CC1CC1,0.0
CO/C(Cc1ccc([N+](=O)[O-])cc1)=N\CC1CC1,19.7